**Geometry (computed, isolated molecules, Å, at the energy minimum)**

35
C14H15F4NO
F -5.17 2.79 -0.26
H 1.78 -0.51 1.52
C -2.12 1.40 1.04
C -0.80 -0.59 0.21
C -3.89 0.96 -0.98
H 1.07 -2.38 -0.69
H 1.06 0.99 -2.27
H -0.49 -2.71 0.64
C -1.97 0.36 0.13
C 2.65 -0.40 0.88
C 0.52 0.93 -1.32
C 1.27 -1.41 -1.14
H 3.43 1.23 -0.41
H -4.59 0.77 -1.78
F 4.04 0.20 2.66
O 1.36 1.37 -0.26
H 3.45 -1.17 -0.99
C -4.10 2.01 -0.10
H 1.47 -1.61 -2.20
C 2.53 -0.80 -0.56
F 4.05 -1.86 2.06
H -1.88 -2.35 -0.39
C 0.04 -0.49 -1.08
C 2.55 0.65 -0.19
N -2.84 0.14 -0.86
C -1.31 -2.01 0.46
C -3.21 2.26 0.93
H -1.38 1.56 1.81
C 3.93 -0.61 1.60
H -0.19 -0.27 1.06
H -0.31 1.64 -1.35
F 4.99 -0.38 0.81
H -1.96 -2.03 1.34
H -0.63 -0.76 -1.90
H -3.37 3.08 1.61
SMILES: C[C@H](c1ccc(F)cn1)[C@H]1CO[C@@H]2[C@H](C1)[C@H]2C(F)(F)F

35
C14H15F4NO
C 1.66 0.64 0.95
C 0.10 2.50 0.91
H -1.31 -3.27 -0.06
N -0.43 -1.16 -2.52
H 0.44 -1.86 0.59
H 2.50 1.07 0.40
H 2.18 -1.21 -1.83
O -1.15 1.96 0.64
F -0.33 4.74 3.33
H 2.03 -0.20 1.53
C 0.80 3.11 2.11
C -1.34 -2.80 -1.03
C 0.62 -1.33 -0.35
C 0.54 0.18 -0.07
C 2.00 -1.72 -0.88
H 2.79 -1.45 -0.19
H -1.32 -1.02 -4.39
H 0.62 2.82 0.01
C -2.25 -2.54 -3.19
C -1.33 -1.53 -3.44
F -3.13 -2.87 -4.15
H 0.72 0.68 -1.02
H 1.58 3.82 1.85
C 0.13 3.49 3.39
C -2.27 -3.19 -1.98
H 0.24 1.12 2.47
H -2.99 -3.98 -1.79
C -0.91 0.55 0.38
F 0.98 3.43 4.42
H 2.06 -2.79 -1.06
H -1.17 -0.02 1.27
C 0.91 1.63 1.79
C -0.43 -1.78 -1.34
H -1.60 0.28 -0.41
F -0.91 2.70 3.69
SMILES: C[C@H](c1ccc(F)cn1)[C@H]1CO[C@@H]2[C@@H](C1)[C@@H]2C(F)(F)F